Computed vibrations (gas phase, harmonic)

Clc1ccc(-c2ccc[nH]2)cc1, C10H8ClN

Harmonic vibrations (cm^-1): 58, 65, 115, 185, 280, 284, 350, 414, 436, 492, 518, 521, 624, 640, 676, 723, 727, 746, 808, 836, 847, 881, 894, 934, 960, 980, 1032, 1051, 1065, 1119, 1124, 1130, 1149, 1199, 1270, 1307, 1324, 1329, 1418, 1450, 1474, 1494, 1532, 1604, 1620, 1654, 3178, 3193, 3212, 3213, 3248, 3260, 3278, 3682
Zero-point energy: 4.191 eV
Entropy at 298.15 K (vibrations below 60 cm^-1 counted as 60): 411.7 J/(mol K)
Rotational constants (GHz): 3.519, 0.355, 0.326

N#CCCc1cccc(C=O)c1, C10H9NO

Harmonic vibrations (cm^-1): 25, 65, 114, 120, 154, 206, 235, 308, 348, 380, 443, 446, 513, 528, 612, 657, 708, 740, 801, 832, 909, 932, 938, 965, 1002, 1014, 1019, 1022, 1042, 1115, 1168, 1186, 1194, 1246, 1269, 1321, 1347, 1362, 1377, 1419, 1479, 1486, 1497, 1521, 1637, 1655, 1755, 2298, 2933, 3060, 3064, 3109, 3118, 3176, 3178, 3184, 3207
Zero-point energy: 4.491 eV
Entropy at 298.15 K (vibrations below 60 cm^-1 counted as 60): 431.6 J/(mol K)
Rotational constants (GHz): 1.700, 0.562, 0.479

N#CC[C@H]1CC[C@@H]([C@@H]2CO2)CC1, C10H15NO

Harmonic vibrations (cm^-1): 42, 66, 85, 140, 170, 182, 227, 328, 335, 351, 372, 420, 446, 473, 502, 541, 622, 797, 802, 826, 851, 888, 907, 931, 941, 961, 976, 986, 1011, 1062, 1090, 1108, 1118, 1123, 1158, 1166, 1172, 1195, 1218, 1228, 1264, 1282, 1296, 1306, 1318, 1332, 1368, 1381, 1386, 1388, 1397, 1411, 1464, 1477, 1490, 1499, 1501, 1510, 1535, 2295, 3008, 3017, 3024, 3027, 3032, 3051, 3062, 3068, 3076, 3084, 3088, 3107, 3110, 3111, 3205
Zero-point energy: 6.434 eV
Entropy at 298.15 K (vibrations below 60 cm^-1 counted as 60): 441.9 J/(mol K)
Rotational constants (GHz): 2.137, 0.463, 0.424

N#CC[C@H]1CC[C@H]([C@@H]2CO2)CC1, C10H15NO

Harmonic vibrations (cm^-1): 49, 65, 90, 114, 162, 212, 232, 274, 294, 362, 370, 428, 442, 460, 486, 528, 598, 794, 805, 836, 857, 886, 914, 931, 934, 965, 981, 1008, 1041, 1080, 1083, 1099, 1124, 1132, 1159, 1169, 1177, 1194, 1224, 1246, 1271, 1282, 1294, 1308, 1323, 1335, 1350, 1365, 1384, 1395, 1399, 1414, 1464, 1476, 1488, 1492, 1498, 1507, 1535, 2296, 3007, 3008, 3009, 3017, 3022, 3026, 3052, 3068, 3075, 3082, 3088, 3100, 3107, 3110, 3204
Zero-point energy: 6.426 eV
Entropy at 298.15 K (vibrations below 60 cm^-1 counted as 60): 444.7 J/(mol K)
Rotational constants (GHz): 2.824, 0.401, 0.365

NC(=O)CSSCF, C3H6FNOS2

Harmonic vibrations (cm^-1): 37, 52, 78, 92, 195, 242, 290, 321, 406, 424, 496, 526, 544, 659, 733, 768, 869, 913, 947, 1043, 1098, 1187, 1262, 1266, 1351, 1376, 1437, 1472, 1615, 1770, 3060, 3067, 3146, 3153, 3598, 3736
Zero-point energy: 2.680 eV
Entropy at 298.15 K (vibrations below 60 cm^-1 counted as 60): 415.2 J/(mol K)
Rotational constants (GHz): 2.170, 0.902, 0.786

CC(C)(C)[C@@H]1C[C@@H](C(F)(F)F)OC1=O, C9H13F3O2

Harmonic vibrations (cm^-1): 51, 56, 78, 94, 161, 199, 229, 247, 261, 267, 279, 300, 322, 365, 373, 411, 415, 478, 533, 536, 576, 600, 652, 714, 774, 801, 823, 849, 952, 954, 960, 968, 992, 1012, 1046, 1064, 1084, 1130, 1158, 1169, 1211, 1227, 1236, 1264, 1287, 1315, 1321, 1325, 1349, 1376, 1404, 1407, 1434, 1439, 1486, 1493, 1499, 1504, 1516, 1518, 1530, 1857, 3027, 3032, 3035, 3044, 3086, 3100, 3104, 3104, 3111, 3113, 3122, 3144, 3146
Zero-point energy: 5.895 eV
Entropy at 298.15 K (vibrations below 60 cm^-1 counted as 60): 483.6 J/(mol K)
Rotational constants (GHz): 1.301, 0.439, 0.390